Computed conformers (gas phase, atoms numbered as in the SMILES, hydrogens last, machine-learned potential, ±0.4 kJ/mol)

**COCCCOC=O**

{"conformer": "1", "shape": "C1-O2-C3-C4 -178°; O2-C3-C4-C5 62°; C3-C4-C5-O6 63°; C4-C5-O6-C7 82°; C5-O6-C7-O8 0°", "energy_above_the_lowest_kj_per_mol": 0.00}
{"conformer": "2", "shape": "C1-O2-C3-C4 178°; O2-C3-C4-C5 -62°; C3-C4-C5-O6 -64°; C4-C5-O6-C7 179°; C5-O6-C7-O8 1°", "energy_above_the_lowest_kj_per_mol": 0.27}
{"conformer": "3", "shape": "C1-O2-C3-C4 -180°; O2-C3-C4-C5 -60°; C3-C4-C5-O6 -178°; C4-C5-O6-C7 82°; C5-O6-C7-O8 0°", "energy_above_the_lowest_kj_per_mol": 1.17}
{"conformer": "4", "shape": "C1-O2-C3-C4 180°; O2-C3-C4-C5 62°; C3-C4-C5-O6 177°; C4-C5-O6-C7 -178°; C5-O6-C7-O8 0°", "energy_above_the_lowest_kj_per_mol": 2.52}

**C[S@@](=O)CCOC=O**

{"conformer": "1", "shape": "C1-S2-C4-C5 -171°; S2-C4-C5-O6 -64°; C4-C5-O6-C7 -78°; C5-O6-C7-O8 1°", "energy_above_the_lowest_kj_per_mol": 0.00}
{"conformer": "2", "shape": "C1-S2-C4-C5 -174°; S2-C4-C5-O6 174°; C4-C5-O6-C7 78°; C5-O6-C7-O8 -1°", "energy_above_the_lowest_kj_per_mol": 2.10}
{"conformer": "3", "shape": "C1-S2-C4-C5 -171°; S2-C4-C5-O6 -67°; C4-C5-O6-C7 -179°; C5-O6-C7-O8 1°", "energy_above_the_lowest_kj_per_mol": 2.34}
{"conformer": "4", "shape": "C1-S2-C4-C5 -68°; S2-C4-C5-O6 -170°; C4-C5-O6-C7 -80°; C5-O6-C7-O8 1°", "energy_above_the_lowest_kj_per_mol": 3.46}
{"conformer": "5", "shape": "C1-S2-C4-C5 -75°; S2-C4-C5-O6 82°; C4-C5-O6-C7 173°; C5-O6-C7-O8 -1°", "energy_above_the_lowest_kj_per_mol": 4.65}

**C[Si](C)(C)CCOC=O**

{"conformer": "1", "shape": "C1-Si2-C5-C6 178°; Si2-C5-C6-O7 -178°; C5-C6-O7-C8 -82°; C6-O7-C8-O9 -1°", "energy_above_the_lowest_kj_per_mol": 0.00}
{"conformer": "2", "shape": "C1-Si2-C5-C6 60°; Si2-C5-C6-O7 180°; C5-C6-O7-C8 179°; C6-O7-C8-O9 0°", "energy_above_the_lowest_kj_per_mol": 0.69}
{"conformer": "3", "shape": "C1-Si2-C5-C6 -76°; Si2-C5-C6-O7 50°; C5-C6-O7-C8 78°; C6-O7-C8-O9 0°", "energy_above_the_lowest_kj_per_mol": 1.97}
{"conformer": "4", "shape": "C1-Si2-C5-C6 -82°; Si2-C5-C6-O7 57°; C5-C6-O7-C8 -179°; C6-O7-C8-O9 1°", "energy_above_the_lowest_kj_per_mol": 2.37}
{"conformer": "5", "shape": "C1-Si2-C5-C6 -180°; Si2-C5-C6-O7 -176°; C5-C6-O7-C8 -87°; C6-O7-C8-O9 176°", "energy_above_the_lowest_kj_per_mol": 20.15}

**Cc1ccc(CCOC=O)cc1**

{"conformer": "1", "shape": "C4-C5-C6-C7 -93°; C5-C6-C7-O8 178°; C6-C7-O8-C9 82°; C7-O8-C9-O10 1°", "energy_above_the_lowest_kj_per_mol": 0.00}
{"conformer": "2", "shape": "C4-C5-C6-C7 89°; C5-C6-C7-O8 -180°; C6-C7-O8-C9 -180°; C7-O8-C9-O10 0°", "energy_above_the_lowest_kj_per_mol": 1.67}
{"conformer": "3", "shape": "C4-C5-C6-C7 -82°; C5-C6-C7-O8 -66°; C6-C7-O8-C9 175°; C7-O8-C9-O10 1°", "energy_above_the_lowest_kj_per_mol": 2.48}
{"conformer": "4", "shape": "C4-C5-C6-C7 88°; C5-C6-C7-O8 67°; C6-C7-O8-C9 -176°; C7-O8-C9-O10 0°", "energy_above_the_lowest_kj_per_mol": 2.52}
{"conformer": "5", "shape": "C4-C5-C6-C7 78°; C5-C6-C7-O8 57°; C6-C7-O8-C9 78°; C7-O8-C9-O10 0°", "energy_above_the_lowest_kj_per_mol": 2.66}

**Nc1ccc(CCOC=O)cc1**

{"conformer": "1", "shape": "H13-N1-C2-C3 27°; C4-C5-C6-C7 84°; C5-C6-C7-O8 178°; C6-C7-O8-C9 82°; C7-O8-C9-O10 0°", "energy_above_the_lowest_kj_per_mol": 0.00}
{"conformer": "2", "shape": "H13-N1-C2-C3 -27°; C4-C5-C6-C7 82°; C5-C6-C7-O8 179°; C6-C7-O8-C9 83°; C7-O8-C9-O10 1°", "energy_above_the_lowest_kj_per_mol": 0.10}
{"conformer": "3", "shape": "H13-N1-C2-C3 -156°; C4-C5-C6-C7 89°; C5-C6-C7-O8 180°; C6-C7-O8-C9 180°; C7-O8-C9-O10 0°", "energy_above_the_lowest_kj_per_mol": 1.61}
{"conformer": "4", "shape": "H13-N1-C2-C3 156°; C4-C5-C6-C7 90°; C5-C6-C7-O8 -66°; C6-C7-O8-C9 176°; C7-O8-C9-O10 0°", "energy_above_the_lowest_kj_per_mol": 2.77}
{"conformer": "5", "shape": "H13-N1-C2-C3 27°; C4-C5-C6-C7 -98°; C5-C6-C7-O8 60°; C6-C7-O8-C9 80°; C7-O8-C9-O10 1°", "energy_above_the_lowest_kj_per_mol": 3.08}

**O=CCCOC=O**

{"conformer": "1", "shape": "O1-C2-C3-C4 2°; C2-C3-C4-O5 -174°; C3-C4-O5-C6 -79°; C4-O5-C6-O7 1°", "energy_above_the_lowest_kj_per_mol": 0.00}
{"conformer": "2", "shape": "O1-C2-C3-C4 11°; C2-C3-C4-O5 72°; C3-C4-O5-C6 -177°; C4-O5-C6-O7 -2°", "energy_above_the_lowest_kj_per_mol": 1.76}
{"conformer": "3", "shape": "O1-C2-C3-C4 11°; C2-C3-C4-O5 71°; C3-C4-O5-C6 80°; C4-O5-C6-O7 0°", "energy_above_the_lowest_kj_per_mol": 1.85}
{"conformer": "4", "shape": "O1-C2-C3-C4 0°; C2-C3-C4-O5 180°; C3-C4-O5-C6 179°; C4-O5-C6-O7 0°", "energy_above_the_lowest_kj_per_mol": 2.11}
{"conformer": "5", "shape": "O1-C2-C3-C4 126°; C2-C3-C4-O5 -71°; C3-C4-O5-C6 89°; C4-O5-C6-O7 0°", "energy_above_the_lowest_kj_per_mol": 3.94}